Heats of reaction (calculated, isolated molecules, 298.15 K, ±0.04 eV)

reaction: type | heat of reaction (eV) | ΔG (eV)
c1c[nH]c(NC2NC3OCOCC3CS2)c1 + chlorine (ClCl) ⇌ Clc1c[nH]c(NC2NC3OCOCC3CS2)c1 + hydrogen chloride (Cl): chlorination of the aromatic ring | -1.139 | -1.135
c1c[nH]c(NC2NC3OCOCC3CS2)c1 + chlorine (ClCl) ⇌ ClC1(Nc2ccc[nH]2)NC2OCOCC2CS1 + hydrogen chloride (Cl): chlorination of a saturated carbon | -1.174 | -1.160
c1c[nH]c(NC2NC3OCOCC3CS2)c1 + chlorine (ClCl) ⇌ ClC12COCOC1NC(Nc1ccc[nH]1)SC2 + hydrogen chloride (Cl): chlorination of a saturated carbon | -1.188 | -1.168
c1c[nH]c(NC2NC3OCOCC3CS2)c1 + nitric acid (O[N+](=O)[O-]) ⇌ O=[N+]([O-])c1ccc(NC2NC3OCOCC3CS2)[nH]1 + water (O): nitration of the aromatic ring with nitric acid | -1.433 | -1.354
c1c[nH]c(NCc2ccncc2)c1 + nitric acid (O[N+](=O)[O-]) ⇌ O=[N+]([O-])c1cc(CNc2ccc[nH]2)ccn1 + water (O): nitration of the aromatic ring with nitric acid | -1.267 | -1.190
c1c[nH]c(NCc2ccncc2)c1 + nitric acid (O[N+](=O)[O-]) ⇌ O=[N+]([O-])c1c[nH]c(NCc2ccncc2)c1 + water (O): nitration of the aromatic ring with nitric acid | -1.374 | -1.298
c1c[nH]c(NCc2ccncc2)c1 + chlorine (ClCl) ⇌ Clc1ccc(NCc2ccncc2)[nH]1 + hydrogen chloride (Cl): chlorination of the aromatic ring | -1.175 | -1.146
c1c[nH]c(NCc2ccncc2)c1 + chlorine (ClCl) ⇌ Clc1c[nH]c(NCc2ccncc2)c1 + hydrogen chloride (Cl): chlorination of the aromatic ring | -1.190 | -1.163
c1cc(CC23CCCC2CSCC3)ncn1 + chlorine (ClCl) ⇌ Clc1cc(CC23CCCC2CSCC3)ncn1 + hydrogen chloride (Cl): chlorination of the aromatic ring | -1.287 | -1.249
c1cc(CC23CCCC2CSCC3)ncn1 + chlorine (ClCl) ⇌ ClC(c1ccncn1)C12CCCC1CSCC2 + hydrogen chloride (Cl): chlorination of a saturated carbon | -1.219 | -1.181
c1cc(CC23CCCC2CSCC3)ncn1 + chlorine (ClCl) ⇌ Clc1nccc(CC23CCCC2CSCC3)n1 + hydrogen chloride (Cl): chlorination of the aromatic ring | -1.312 | -1.273
c1cc(CC23CCCC2CSCC3)ncn1 + nitric acid (O[N+](=O)[O-]) ⇌ O=[N+]([O-])c1nccc(CC23CCCC2CSCC3)n1 + water (O): nitration of the aromatic ring with nitric acid | -1.025 | -0.954
c1cc(CC2CCCCc3nn[nH]c3S2)cs1 + chlorine (ClCl) ⇌ Clc1sccc1CC1CCCCc2nn[nH]c2S1 + hydrogen chloride (Cl): chlorination of the aromatic ring | -1.106 | -1.097
c1cc(CC2CCCCc3nn[nH]c3S2)cs1 + hydrogen peroxide (OO) ⇌ O=S1c2[nH]nnc2CCCCC1Cc1ccsc1 + water (O): oxidation of the sulfur atom with hydrogen peroxide | -1.999 | -1.930
c1cc(CC2CCCCc3nn[nH]c3S2)cs1 + chlorine (ClCl) ⇌ ClC(c1ccsc1)C1CCCCc2nn[nH]c2S1 + hydrogen chloride (Cl): chlorination of a saturated carbon | -1.247 | -1.214
c1cc(CC2CCCCc3nn[nH]c3S2)cs1 + chlorine (ClCl) ⇌ ClC1CCCC(Cc2ccsc2)Sc2[nH]nnc21 + hydrogen chloride (Cl): chlorination of a saturated carbon | -1.107 | -1.092
c1cc(CC2CNCC3CCCC32)[nH]n1 + chlorine (ClCl) ⇌ ClC1CCC2C(Cc3ccn[nH]3)CNCC12 + hydrogen chloride (Cl): chlorination of a saturated carbon | -1.274 | -1.290
c1cc(CC2CNCC3CCCC32)[nH]n1 + nitric acid (O[N+](=O)[O-]) ⇌ O=[N+]([O-])c1cn[nH]c1CC1CNCC2CCCC21 + water (O): nitration of the aromatic ring with nitric acid | -1.339 | -1.261
c1cc(CC2CNCC3CCCC32)[nH]n1 + chlorine (ClCl) ⇌ ClC1CCC2CNCC(Cc3ccn[nH]3)C12 + hydrogen chloride (Cl): chlorination of a saturated carbon | -1.332 | -1.347
c1cc(CC2CNCC3CCCC32)[nH]n1 + chlorine (ClCl) ⇌ Clc1cc(CC2CNCC3CCCC32)[nH]n1 + hydrogen chloride (Cl): chlorination of the aromatic ring | -1.193 | -1.174
c1cc(CCC23CCCC2CCCCN3)c2sncc2c1 + chlorine (ClCl) ⇌ Clc1ccc(CCC23CCCC2CCCCN3)c2sncc12 + hydrogen chloride (Cl): chlorination of the aromatic ring | -1.296 | -1.281
c1cc(CCC23CCCC2CCCCN3)c2sncc2c1 + nitric acid (O[N+](=O)[O-]) ⇌ O=[N+]([O-])c1nsc2c(CCC34CCCC3CCCCN4)cccc12 + water (O): nitration of the aromatic ring with nitric acid | -1.158 | -1.099
c1cc(CCC23CCCC2CCCCN3)c2sncc2c1 + methane (C) ⇌ CCC12CCCC1CCCCN2 + Cc1cccc2cnsc12: exchange of groups with methane | 0.183 | 0.021
c1cc(CCC23CCCC2CCCCN3)c2sncc2c1 + chlorine (ClCl) ⇌ ClC1CCCNC2(CCc3cccc4cnsc34)CCCC12 + hydrogen chloride (Cl): chlorination of a saturated carbon | -1.341 | -1.296
c1cc(CCCC2CCC2CNc2cncc3c2NCC3)c[nH]1 + chlorine (ClCl) ⇌ Clc1[nH]ccc1CCCC1CCC1CNc1cncc2c1NCC2 + hydrogen chloride (Cl): chlorination of the aromatic ring | -1.008 | -1.007
c1cc(CCCC2CCC2CNc2cncc3c2NCC3)c[nH]1 + methane (C) ⇌ CC1CCC1CNc1cncc2c1NCC2 + CCCc1cc[nH]c1: exchange of groups with methane | 0.271 | 0.055
c1cc(CCCC2CCC2CNc2cncc3c2NCC3)c[nH]1 + chlorine (ClCl) ⇌ ClC1CC(CNc2cncc3c2NCC3)C1CCCc1cc[nH]c1 + hydrogen chloride (Cl): chlorination of a saturated carbon | -1.422 | -1.391
c1cc(CCCC2CCC2CNc2cncc3c2NCC3)c[nH]1 + methane (C) ⇌ CCCC1CCC1CNc1cncc2c1NCC2 + Cc1cc[nH]c1: exchange of groups with methane | 0.248 | 0.064
c1cc(CCCC2CCCCCC2)[nH]n1 + nitric acid (O[N+](=O)[O-]) ⇌ O=[N+]([O-])c1cc(CCCC2CCCCCC2)[nH]n1 + water (O): nitration of the aromatic ring with nitric acid | -1.177 | -1.108
c1cc(CCCC2CCCCCC2)[nH]n1 + chlorine (ClCl) ⇌ Clc1cc(CCCC2CCCCCC2)[nH]n1 + hydrogen chloride (Cl): chlorination of the aromatic ring | -1.206 | -1.182
c1cc(CCCC2CCCCCC2)[nH]n1 + methane (C) ⇌ CC1CCCCCC1 + CCCc1ccn[nH]1: exchange of groups with methane | 0.113 | -0.018
c1cc(CCCC2CCCCCC2)[nH]n1 + chlorine (ClCl) ⇌ Clc1cn[nH]c1CCCC1CCCCCC1 + hydrogen chloride (Cl): chlorination of the aromatic ring | -1.113 | -1.071